Computed enthalpies of isomers (gas phase, 298.15 K)

C11H20F2N4O3S (±4 kJ/mol):

isomer	relative enthalpy (kJ/mol)
CC[C@]1(/C(=N/O)S(=O)(=O)CC(F)F)CNC[C@H](N)[C@H]2N[C@H]21	84.1
CC(C)(C(F)F)[C@]1(NN)COCS[C@@H](/C=N/O)[C@H]1C(N)=O	0.0

C10H18BClN2O2S (±1.1 kJ/mol):

isomer	relative enthalpy (kJ/mol)
OB(O)C[C@]12CN[C@H]3NCS[C@H]3[C@H]1CC[C@@H]2Cl	3.4
OB(O)C[C@]12CN[C@H]3NCS[C@H]3[C@H]1CC[C@H]2Cl	0.1
OB(O)C[C@]12CN[C@H]3NCS[C@H]3[C@@H]1CC[C@H]2Cl	0.0

C11H17BBrClNO4P (±1.3 kJ/mol):

isomer	relative enthalpy (kJ/mol)
CCO[C@](C)(B(O)O)[P@@](CCO)c1cncc(Br)c1Cl	18.2
CCO[C@](C)(B(O)O)[P@](CCO)c1cncc(Br)c1Cl	0.0

C14H21N3O4S2 (±1.4 kJ/mol):

isomer	relative enthalpy (kJ/mol)
O=C(Nc1ncc[nH]1)[C@H]1CCC[C@H](S(=O)(=O)[C@H]2CCCSC2)O1	9.7
O=C(Nc1ncc[nH]1)[C@H]1CCC[C@@H](S(=O)(=O)[C@H]2CCCSC2)O1	4.3
O=C(Nc1ncc[nH]1)[C@H]1CCC[C@@H](S(=O)(=O)[C@@H]2CCCSC2)O1	1.7
O=C(Nc1ncc[nH]1)[C@H]1CCC[C@H](S(=O)(=O)[C@@H]2CCCSC2)O1	0.0